**Isomers (computed, gas phase, 298.15 K)**

**C17H30N2OS (±1.3 kJ/mol)**

isomer	relative enthalpy (kJ/mol)
CN([C@H]1CCC[C@H]2OCC[C@@H]21)[C@H]1CC[C@H]1N[C@H]1CCCS1	0
CN([C@H]1CCC[C@H]2OCC[C@H]21)[C@@H]1CC[C@H]1N[C@H]1CCCS1	10
CN([C@H]1CCC[C@H]2OCC[C@H]21)[C@@H]1CC[C@H]1N[C@@H]1CCCS1	16
CN([C@H]1CCC[C@H]2OCC[C@H]21)[C@H]1CC[C@H]1N[C@@H]1CCCS1	19

**C11H12FNO2 (±1 kJ/mol)**

isomer	relative enthalpy (kJ/mol)
O=C(Cc1ccc(F)cc1)/N=C/CCO	0
O=C(Cc1ccc(F)cc1)/N=C\CCO	5

**C13H21F3O2S (±1.2 kJ/mol)**

isomer	relative enthalpy (kJ/mol)
C[C@]12CCS[C@H]1[C@@H](CCO)CC[C@H](OC(F)(F)F)C2	0
C[C@]12CCS[C@H]1[C@@H](CCO)CC[C@@H](OC(F)(F)F)C2	1
C[C@]12CCS[C@H]1[C@H](CCO)CC[C@@H](OC(F)(F)F)C2	5
C[C@]12CCS[C@@H]1[C@H](CCO)CC[C@H](OC(F)(F)F)C2	16

**C11H14N2O3S (±3 kJ/mol)**

isomer	relative enthalpy (kJ/mol)
NC(=O)CNS(=O)(=O)c1cccc(C2CC2)c1	0
NC(=O)c1cccc(S(=O)(=O)NCC2CC2)c1	1
CC(=O)Nc1cnsc1O[C@H]1C[C@H]2CCO[C@H]21	74
CN(C)CSC(=O)Cc1ccc([N+](=O)[O-])cc1	226

**C10H18N2O (±1 kJ/mol)**

isomer	relative enthalpy (kJ/mol)
C[C@H]1CC[C@H]2NC[C@H](C=O)NC[C@H]12	0
C[C@H]1CC[C@H]2NC[C@H](C=O)NC[C@@H]12	0
C[C@H]1CC[C@H]2NC[C@@H](C=O)NC[C@H]12	4
C[C@H]1CC[C@H]2NC[C@@H](C=O)NC[C@@H]12	12

**C12H12N4OS3 (±1.3 kJ/mol)**

isomer	relative enthalpy (kJ/mol)
CSc1cncnc1[C@H](c1ccnnc1S)[C@@H](S)C=O	0
CSc1cncnc1[C@H](c1ccnnc1S)[C@H](S)C=O	13

**C7H12O3 (±0.8 kJ/mol)**

isomer	relative enthalpy (kJ/mol)
C1C[C@H]2OCOC[C@@H]2CO1	0
C1C[C@H]2OCOC[C@H]2CO1	9

**C9H17NO (±0.9 kJ/mol)**

isomer	relative enthalpy (kJ/mol)
CC(C)(C)/C(CC1CC1)=N/O	0
CC(C)(C)/C(CC1CC1)=N\O	15